## Electron affinities of radicals (computed, gas phase, 298.15 K, ±0.02 eV)

{"radical": "CN1CC(C(F)(F)F)[CH]C1=O", "anion": "CN1CC(C(F)(F)F)[CH-]C1=O", "electron_affinity_ev": 1.992}
{"radical": "COC(=O)c1nncn1COB([O])O", "anion": "COC(=O)c1nncn1COB([O-])O", "electron_affinity_ev": 3.830}